## Geometry, calculated (gas phase, Å, at the energy minimum)

### CC#C[C@@H](C[Si](C)(C)C)N=O, C8H15NOSi

26
C8H15NOSi
H 0.076 -2.164 -0.725
H -1.120 0.915 -3.441
H -0.360 -1.008 3.825
H -1.314 -2.226 -1.805
C -1.726 0.934 -2.534
H 2.177 -0.551 -0.581
H 1.161 1.352 -1.768
H -1.500 -0.407 1.227
C 0.687 -0.712 3.807
H 0.812 0.137 4.476
H -2.163 1.145 0.716
C 0.742 1.069 -0.797
N 2.991 1.271 0.104
C -1.958 0.123 0.393
C 1.822 0.315 -0.020
H 0.508 1.996 -0.268
H -2.913 -0.353 0.166
C 1.096 -0.357 2.453
H 0.251 -1.700 -2.419
Si -0.851 0.102 -1.109
C -0.416 -1.658 -1.557
O 3.915 0.966 -0.604
H -1.948 1.978 -2.303
H -2.671 0.436 -2.752
H 1.283 -1.539 4.187
C 1.417 -0.062 1.328

Rotational constants (GHz): 0.976, 0.659, 0.456

### CC#C[C@@H](Cc1cccs1)N=O, C9H9NOS

21
C9H9NOS
H -2.672 -1.146 0.576
S 0.553 1.996 -0.316
H -0.244 -0.328 -2.933
H 2.669 2.509 -1.412
N -1.359 -1.998 -0.753
C 1.464 1.012 -2.484
H -2.170 1.179 0.054
C -1.661 -0.894 0.244
C -0.422 0.840 -1.131
C 1.783 1.905 -1.501
O -0.425 -2.695 -0.472
C -1.742 0.403 -0.580
H 2.103 0.802 -3.327
C 0.071 -0.763 2.251
C 1.062 -0.674 3.316
H -2.436 0.230 -1.403
C 0.197 0.404 -2.272
C -0.740 -0.829 1.361
H 1.788 0.106 3.094
H 1.593 -1.618 3.419
H 0.588 -0.442 4.268

Rotational constants (GHz): 1.041, 0.673, 0.514

### CC#CC[C@@H](N=O)C(C)C, C8H13NO

23
C8H13NO
H -0.048 1.149 0.227
C 0.417 -0.356 -1.163
H 0.589 2.225 -1.946
C -0.486 0.796 -0.710
H 1.060 0.526 3.842
C -0.438 1.933 -1.725
C 1.375 -0.496 3.639
N -0.076 -0.861 -2.471
H -2.513 1.229 -0.131
C 0.411 -1.570 -0.227
H -2.382 -0.062 -1.325
H -0.572 -2.041 -0.255
H 1.439 0.004 -1.306
H -0.913 1.642 -2.663
C -1.922 0.365 -0.435
C 1.035 -0.879 2.271
H -1.977 -0.369 0.368
H 1.127 -2.303 -0.601
C 0.752 -1.206 1.145
H 0.883 -1.152 4.354
H 2.449 -0.560 3.802
O 0.754 -0.821 -3.348
H -0.965 2.806 -1.343

Rotational constants (GHz): 1.998, 0.716, 0.609